Vibrations, calculated (isolated molecules, harmonic)

CN(CNO)[C@@H]1C[C@H](O)[C@@H](N)CO1, C7H17N3O3:

Frequencies (harmonic, cm-1): 40, 50, 89, 129, 148, 172, 224, 232, 251, 263, 277, 297, 321, 346, 356, 370, 436, 475, 505, 514, 521, 578, 613, 702, 806, 854, 860, 870, 890, 978, 1004, 1040, 1051, 1071, 1080, 1098, 1111, 1119, 1122, 1153, 1160, 1165, 1170, 1221, 1249, 1265, 1286, 1304, 1328, 1340, 1348, 1362, 1368, 1384, 1402, 1424, 1425, 1440, 1458, 1464, 1488, 1490, 1501, 1502, 1514, 1526, 1656, 2934, 2954, 2979, 2983, 2996, 3059, 3070, 3093, 3094, 3099, 3127, 3139, 3495, 3506, 3591, 3771, 3844
Zero-point energy: 694 kJ/mol
Entropy at 298.15 K (vibrations below 60 cm^-1 counted as 60): 484.1 J/(mol K)
Rotational constants (GHz): 1.446, 0.432, 0.366

CN(CNO)[C@@H]1C[C@H](O)[C@H](N)CO1, C7H17N3O3:

Frequencies (harmonic, cm-1): 49, 57, 90, 121, 145, 169, 209, 228, 263, 274, 282, 290, 319, 340, 398, 404, 421, 447, 476, 540, 573, 603, 645, 715, 830, 857, 873, 901, 923, 944, 998, 1013, 1020, 1052, 1067, 1087, 1108, 1125, 1132, 1140, 1167, 1186, 1200, 1218, 1240, 1256, 1278, 1300, 1328, 1335, 1344, 1373, 1377, 1390, 1393, 1407, 1424, 1434, 1453, 1461, 1475, 1487, 1497, 1500, 1523, 1538, 1657, 2979, 2981, 3011, 3028, 3040, 3069, 3069, 3073, 3090, 3096, 3124, 3126, 3476, 3503, 3595, 3731, 3844
Zero-point energy: 695 kJ/mol
Entropy at 298.15 K (vibrations below 60 cm^-1 counted as 60): 483.1 J/(mol K)
Rotational constants (GHz): 1.108, 0.514, 0.426

CN(CNO)[C@@H]1CCCN[C@H](/C=N/O)N1, C8H19N5O2:

Frequencies (harmonic, cm-1): 42, 50, 66, 87, 109, 124, 157, 166, 191, 226, 238, 251, 263, 287, 309, 323, 361, 390, 399, 420, 460, 484, 518, 551, 562, 679, 704, 737, 811, 842, 851, 872, 902, 932, 940, 965, 986, 1000, 1046, 1064, 1071, 1074, 1106, 1123, 1134, 1142, 1148, 1169, 1188, 1218, 1231, 1259, 1265, 1276, 1295, 1322, 1334, 1341, 1350, 1362, 1388, 1397, 1402, 1411, 1426, 1442, 1454, 1483, 1488, 1496, 1502, 1505, 1516, 1520, 1525, 1533, 1704, 2955, 2960, 2967, 2972, 3015, 3034, 3043, 3059, 3059, 3085, 3094, 3100, 3144, 3150, 3484, 3512, 3544, 3842, 3842
Zero-point energy: 783 kJ/mol
Entropy at 298.15 K (vibrations below 60 cm^-1 counted as 60): 532.4 J/(mol K)
Rotational constants (GHz): 0.876, 0.303, 0.249